Isomers of C12H12O3, computed (gas phase, 298.15 K, ±0.03 eV):

isomer	enthalpy above the lowest of these (eV)
COC(=O)C#CCc1ccc(OC)cc1	2.168
O=C[C@H]1C[C@H](Cc2ccccc2)C(=O)O1	0.000
C=CCC(=O)c1cccc(C(=O)OC)c1	0.401
O=C=C(CCC(=O)O)Cc1ccccc1	0.271